Bonds broken and formed, computed (gas phase, 298.15 K, bond dissociation enthalpies in kJ/mol, ±2 kJ/mol)

CN(C)c1cocc1N + ammonia (N) → CN(C)N + Nc1ccoc1
Broken: N-C in CN(C)c1cocc1N 423, N-H in ammonia (N) 449
Formed: N-N in CN(C)N 261, C-H in Nc1ccoc1 502
ΔH = 872 - 763 = 109 kJ/mol